Bonds broken and formed (computed, isolated molecules, 298.15 K, bond dissociation enthalpies in kJ/mol, ±2 kJ/mol)

COCC(C)CO + Br (hydrogen bromide) → COCC(Br)CO + C (methane)
Broken: C-C in COCC(C)CO 379.4, Br-H in Br (hydrogen bromide) 364.7
Formed: C-Br in COCC(Br)CO 301.9, C-H in C (methane) 438.0
ΔH = 744.1 - 739.9 = 4.2 kJ/mol

COCC(CO)C1CC1 + C (methane) → COCC(C)C1CC1 + CO (methanol)
Broken: C-C in COCC(CO)C1CC1 361.5, C-H in C (methane) 438.0
Formed: C-C in COCC(C)C1CC1 367.9, C-H in CO (methanol) 401.6
ΔH = 799.5 - 769.5 = 30.0 kJ/mol